Conformers (calculated, gas phase, atoms numbered as in the SMILES, hydrogens last, from a machine-learned potential, ±0.4 kJ/mol)

CC#CCC(=O)O/N=C/CO:

conformer: shape | energy above the lowest (kJ/mol)
1: C3-C4-C5-O6 -9°; C4-C5-O7-N8 176°; C5-O7-N8-C9 174°; N8-C9-C10-O11 -1°; C9-C10-O11-H20 3°; hydrogen bond O11-H···N8 2.08 Å | 0.00
2: C3-C4-C5-O6 -137°; C4-C5-O7-N8 178°; C5-O7-N8-C9 -180°; N8-C9-C10-O11 0°; C9-C10-O11-H20 1°; hydrogen bond O11-H···N8 2.08 Å | 0.26
3: C3-C4-C5-O6 -114°; C4-C5-O7-N8 1°; C5-O7-N8-C9 -176°; N8-C9-C10-O11 1°; C9-C10-O11-H20 -17°; hydrogen bond O11-H···N8 2.13 Å | 1.31
4: C3-C4-C5-O6 -113°; C4-C5-O7-N8 1°; C5-O7-N8-C9 -176°; N8-C9-C10-O11 0°; C9-C10-O11-H20 -17°; hydrogen bond O11-H···N8 2.13 Å | 1.39
5: C3-C4-C5-O6 -3°; C4-C5-O7-N8 177°; C5-O7-N8-C9 173°; N8-C9-C10-O11 118°; C9-C10-O11-H20 -69° | 3.65

CC#CCC(=O)O/N=C\CO:

1: C3-C4-C5-O6 144°; C4-C5-O7-N8 177°; C5-O7-N8-C9 -171°; N8-C9-C10-O11 58°; C9-C10-O11-H20 -65° | 0.00
2: C3-C4-C5-O6 -149°; C4-C5-O7-N8 -177°; C5-O7-N8-C9 176°; N8-C9-C10-O11 -59°; C9-C10-O11-H20 65° | 0.92
3: C3-C4-C5-O6 97°; C4-C5-O7-N8 -175°; C5-O7-N8-C9 -75°; N8-C9-C10-O11 108°; C9-C10-O11-H20 -63°; hydrogen bond O11-H···O6 2.07 Å | 6.00

CC#CCC(=O)O/N=C/O:

1: C3-C4-C5-O6 128°; C4-C5-O7-N8 -177°; C5-O7-N8-C9 -166°; N8-C9-O10-H17 0° | 0.00
2: C3-C4-C5-O6 0°; C4-C5-O7-N8 180°; C5-O7-N8-C9 -180°; N8-C9-O10-H17 0° | 0.09
3: C3-C4-C5-O6 0°; C4-C5-O7-N8 0°; C5-O7-N8-C9 180°; N8-C9-O10-H17 0° | 3.00
4: C3-C4-C5-O6 110°; C4-C5-O7-N8 -4°; C5-O7-N8-C9 169°; N8-C9-O10-H17 1° | 3.23
5: C3-C4-C5-O6 0°; C4-C5-O7-N8 0°; C5-O7-N8-C9 180°; N8-C9-O10-H17 -180° | 17.57

17
CC#CCC(=O)O/N=C/O conformer 1, 0.00 kJ/mol
C -2.52 -0.40 -2.38
C -2.06 -0.21 -1.01
C -1.69 -0.05 0.13
C -1.24 0.16 1.50
C 0.17 0.71 1.61
O 0.49 1.68 2.22
O 1.01 -0.10 0.90
N 2.36 0.32 1.00
C 3.02 -0.29 0.11
O 4.34 -0.10 -0.00
H -3.00 -1.37 -2.49
H -1.68 -0.36 -3.07
H -3.23 0.37 -2.66
H -1.27 -0.78 2.05
H -1.89 0.87 2.02
H 2.60 -0.98 -0.61
H 4.60 0.53 0.68

17
CC#CCC(=O)O/N=C/O conformer 2, 0.09 kJ/mol
C -2.11 -3.75 -0.28
C -1.53 -2.49 0.17
C -1.05 -1.45 0.52
C -0.45 -0.18 0.93
C 0.35 0.48 -0.17
O 0.52 0.09 -1.28
O 0.84 1.65 0.34
N 1.61 2.36 -0.61
C 2.04 3.42 -0.06
O 2.81 4.28 -0.75
H -1.58 -4.12 -1.15
H -3.16 -3.63 -0.54
H -2.05 -4.51 0.51
H 0.21 -0.33 1.78
H -1.22 0.52 1.26
H 1.85 3.72 0.96
H 2.92 3.92 -1.64

17
CC#CCC(=O)O/N=C/O conformer 3, 3.00 kJ/mol
C 2.85 2.75 -1.41
C 1.82 1.80 -1.01
C 0.98 1.01 -0.66
C -0.06 0.07 -0.26
C 0.12 -0.41 1.16
O 0.99 -0.08 1.91
O -0.80 -1.30 1.63
N -1.80 -1.65 0.70
C -2.59 -2.48 1.24
O -3.64 -2.97 0.58
H 3.57 2.90 -0.61
H 2.41 3.71 -1.66
H 3.39 2.39 -2.29
H -0.06 -0.81 -0.91
H -1.05 0.50 -0.35
H -2.49 -2.84 2.26
H -3.64 -2.59 -0.31

17
CC#CCC(=O)O/N=C/O conformer 4, 3.23 kJ/mol
C 1.25 2.38 1.60
C 0.20 1.44 1.22
C -0.68 0.67 0.91
C -1.73 -0.27 0.55
C -1.24 -1.70 0.56
O -1.55 -2.52 1.37
O -0.37 -2.09 -0.42
N -0.12 -1.08 -1.39
C 0.86 -1.46 -2.11
O 1.29 -0.70 -3.12
H 2.11 2.27 0.94
H 0.90 3.40 1.52
H 1.58 2.20 2.62
H -2.54 -0.23 1.28
H -2.13 -0.03 -0.43
H 1.40 -2.38 -1.98
H 0.75 0.10 -3.14

CC#CCC(=O)O/N=C\O:

1: C3-C4-C5-O6 0°; C4-C5-O7-N8 0°; C5-O7-N8-C9 -180°; N8-C9-O10-H17 0° | 0.00
2: C3-C4-C5-O6 153°; C4-C5-O7-N8 -177°; C5-O7-N8-C9 -168°; N8-C9-O10-H17 1° | 0.70
3: C3-C4-C5-O6 155°; C4-C5-O7-N8 -177°; C5-O7-N8-C9 -167°; N8-C9-O10-H17 0° | 0.71
4: C3-C4-C5-O6 153°; C4-C5-O7-N8 -176°; C5-O7-N8-C9 -167°; N8-C9-O10-H17 1° | 0.81
5: C3-C4-C5-O6 -106°; C4-C5-O7-N8 6°; C5-O7-N8-C9 -173°; N8-C9-O10-H17 0° | 1.88

17
CC#CCC(=O)O/N=C\O conformer 1, 0.00 kJ/mol
C 2.75 -2.05 2.42
C 1.82 -1.47 1.46
C 1.05 -0.98 0.67
C 0.12 -0.40 -0.29
C -0.50 0.88 0.22
O -0.29 1.40 1.27
O -1.39 1.49 -0.63
N -1.59 0.83 -1.87
C -2.43 1.52 -2.54
O -3.02 2.65 -2.17
H 3.75 -1.67 2.26
H 2.45 -1.80 3.44
H 2.77 -3.13 2.33
H 0.62 -0.19 -1.24
H -0.68 -1.10 -0.54
H -2.71 1.16 -3.52
H -2.70 2.87 -1.28

17
CC#CCC(=O)O/N=C\O conformer 2, 0.70 kJ/mol
C -2.34 -2.02 -0.67
C -1.40 -1.39 0.25
C -0.63 -0.86 1.02
C 0.29 -0.24 1.96
C 1.00 1.00 1.45
O 1.41 1.89 2.14
O 1.15 0.92 0.10
N 1.88 2.01 -0.45
C 1.73 1.94 -1.72
O 1.01 1.05 -2.40
H -1.84 -2.76 -1.28
H -2.79 -1.28 -1.32
H -3.14 -2.51 -0.12
H -0.22 0.05 2.88
H 1.07 -0.95 2.25
H 2.23 2.68 -2.32
H 0.60 0.45 -1.76

17
CC#CCC(=O)O/N=C\O conformer 3, 0.71 kJ/mol
C 1.38 -2.80 -0.47
C 0.81 -1.76 0.39
C 0.34 -0.91 1.10
C -0.24 0.10 1.98
C -1.02 1.20 1.29
O -1.89 1.84 1.80
O -0.54 1.37 0.03
N -1.17 2.45 -0.67
C -0.83 2.32 -1.89
O -0.07 1.37 -2.43
H 0.92 -2.79 -1.46
H 2.45 -2.66 -0.59
H 1.22 -3.79 -0.03
H -0.91 -0.35 2.71
H 0.56 0.59 2.55
H -1.20 3.06 -2.59
H 0.19 0.77 -1.72

17
CC#CCC(=O)O/N=C\O conformer 4, 0.81 kJ/mol
C -1.63 2.47 1.06
C -0.38 1.73 0.86
C 0.65 1.13 0.70
C 1.91 0.42 0.49
C 1.83 -0.75 -0.49
O 2.74 -1.15 -1.13
O 0.58 -1.27 -0.47
N 0.43 -2.42 -1.30
C -0.83 -2.64 -1.39
O -1.82 -1.92 -0.86
H -1.89 3.04 0.17
H -1.54 3.16 1.90
H -2.45 1.78 1.28
H 2.68 1.08 0.12
H 2.26 0.00 1.43
H -1.14 -3.49 -1.97
H -1.41 -1.18 -0.39